Computed binding of pairs of molecules (gas phase, best geometry found, against the relaxed molecules far apart, ±0.004 eV)

pair	binding energy (eV)
N#CC[SiH2]CF with ClC(Cl)Cl	0.246
c1cc[nH]c1 with CC#N	0.277